Computed heats of reaction (isolated molecules, 298.15 K, ±0.03 eV)

| reaction | type | ΔH (eV) | Gibbs energy of reaction (eV) | log10 K |
| --- | --- | --- | --- | --- |
| CC(=O)CC(=O)CN + 2 O (water) ⇌ CC(=O)CC(=O)C[N+](=O)[O-] + 3 [H][H] (hydrogen) | reverse of the reduction of the nitro group with hydrogen | 4.668 | 4.553 | -77.0 |
| CC(=O)CC(=O)C(Cl)[N+](=O)[O-] + Cl (hydrogen chloride) ⇌ CC(=O)CC(=O)C[N+](=O)[O-] + ClCl (chlorine) | reverse of the chlorination of a saturated carbon | 0.940 | 0.920 | -15.5 |
| CC(=O)CC(O)C[N+](=O)[O-] ⇌ CC(=O)CC(=O)C[N+](=O)[O-] + [H][H] (hydrogen) | reverse of the hydrogenation of the C=O bond | 0.890 | 0.513 | -8.7 |
| CN=C(C)CC(=O)C[N+](=O)[O-] + O (water) ⇌ CC(=O)CC(=O)C[N+](=O)[O-] + CN (methylamine) | reverse of the imine formation with methylamine | 0.101 | 0.074 | -1.3 |
| CC(Cl)(CCCN)Cc1ccccc1 + Cl (hydrogen chloride) ⇌ CC(CCCN)Cc1ccccc1 + ClCl (chlorine) | reverse of the chlorination of a saturated carbon | 1.435 | 1.366 | -23.1 |
| CC(CCCN)Cc1ccccc1Cl + Cl (hydrogen chloride) ⇌ CC(CCCN)Cc1ccccc1 + ClCl (chlorine) | reverse of the chlorination of the aromatic ring | 1.300 | 1.236 | -20.9 |
| CC(CCCN)Cc1ccc(Cl)cc1 + Cl (hydrogen chloride) ⇌ CC(CCCN)Cc1ccccc1 + ClCl (chlorine) | reverse of the chlorination of the aromatic ring | 1.281 | 1.256 | -21.2 |
| CC(CCCN)Cc1cccc([N+](=O)[O-])c1 + O (water) ⇌ CC(CCCN)Cc1ccccc1 + O[N+](=O)[O-] (nitric acid) | reverse of the nitration of the aromatic ring with nitric acid | 1.352 | 1.256 | -21.2 |
| NCc1c[nH]c(CCl)n1 + Cl (hydrogen chloride) ⇌ Cc1nc(CN)c[nH]1 + ClCl (chlorine) | reverse of the chlorination of a saturated carbon | 1.152 | 1.106 | -18.7 |
| Cc1nc(C(N)Cl)c[nH]1 + Cl (hydrogen chloride) ⇌ Cc1nc(CN)c[nH]1 + ClCl (chlorine) | reverse of the chlorination of a saturated carbon | 1.509 | 1.474 | -24.9 |
| Cc1nc(CN)c(Cl)[nH]1 + Cl (hydrogen chloride) ⇌ Cc1nc(CN)c[nH]1 + ClCl (chlorine) | reverse of the chlorination of the aromatic ring | 1.154 | 1.135 | -19.2 |
| CN (methylamine) + Cc1c[nH]c(C)n1 ⇌ Cc1nc(CN)c[nH]1 + C (methane) | reverse of the exchange of groups with methane | -0.198 | -0.113 | 1.9 |
| CN(C)CC(O)CC=O + [H][H] (hydrogen) ⇌ CN(C)CC(O)CCO | reverse of the loss of hydrogen from the alcohol | -0.781 | -0.378 | 6.4 |
| CN(C)C(Cl)C(O)CCO + Cl (hydrogen chloride) ⇌ CN(C)CC(O)CCO + ClCl (chlorine) | reverse of the chlorination of a saturated carbon | 1.439 | 1.443 | -24.4 |
| CN(CCl)CC(O)CCO + Cl (hydrogen chloride) ⇌ CN(C)CC(O)CCO + ClCl (chlorine) | reverse of the chlorination of a saturated carbon | 1.336 | 1.308 | -22.1 |
| CCCO (1-propanol) + CN(C)CCO ⇌ CN(C)CC(O)CCO + C (methane) | reverse of the exchange of groups with methane | -0.370 | -0.238 | 4.0 |